Calculated positions (Å), a relaxed molecule. Atoms in the order of the SMILES, hydrogens last

# CC#C[C@@H]1C[C@H]1/C=C/CF

Double bond: C7=C8
Triple bond: C2#C3

atom x y z
C1 -0.899 -1.216 4.436
C2 -0.748 -1.008 2.998
C3 -0.633 -0.841 1.808
C4 -0.484 -0.638 0.392
C5 0.665 -1.288 -0.345
C6 0.681 0.191 -0.129
C7 0.429 1.140 -1.234
C8 0.547 0.865 -2.534
C9 0.260 1.866 -3.596
F10 -0.778 1.413 -4.409
H11 -1.917 -0.988 4.749
H12 -0.223 -0.571 4.993
H13 -0.685 -2.248 4.704
H14 -1.403 -0.540 -0.170
H15 1.341 -1.888 0.243
H16 0.455 -1.659 -1.337
H17 1.337 0.551 0.651
H18 0.111 2.137 -0.940
H19 0.867 -0.115 -2.864
H20 1.120 2.019 -4.247
H21 -0.046 2.818 -3.167